Geometry (computed, gas phase, Å, at the energy minimum)

34
C16H10BrClN4O2
C -1.11 1.14 0.88
H -2.27 0.77 -2.26
H -0.57 3.73 -3.02
H 6.31 -1.23 2.45
C 2.79 -1.51 1.38
C 0.67 -1.00 -1.67
Br 3.67 -0.62 -1.17
C 0.47 -2.05 1.90
H -1.00 0.62 1.82
C -0.86 3.09 -0.27
H -1.35 -3.79 0.09
O -3.21 -3.14 -0.04
C 0.09 -1.70 0.61
C 4.15 -1.40 1.79
Cl 2.24 -2.37 3.88
N 0.35 -0.80 -2.76
C -1.35 -1.78 0.24
H -0.27 -2.38 2.61
N -0.72 2.42 0.86
C -1.43 2.56 -1.45
N -2.11 -0.84 -0.19
H -2.04 2.86 -3.47
H -3.38 -2.25 -0.39
C 2.39 -1.18 0.08
C -1.84 1.25 -1.39
C 1.81 -1.95 2.28
C -1.66 0.50 -0.22
C 5.30 -1.31 2.14
O -0.45 4.37 -0.29
H -0.10 4.55 0.59
N -1.90 -3.02 0.44
C 1.06 -1.28 -0.32
C -1.55 3.41 -2.67
H -2.13 4.31 -2.46

Structure: C#Cc1c(Cl)cc(/C(=N\c2cnc(O)c(C)c2)NO)c(C#N)c1Br

40
C16H20ClNO2
N -1.77 0.16 2.61
C 0.59 -0.83 -0.82
H 0.86 2.07 2.14
H -1.52 2.18 3.22
C -1.34 1.16 3.58
H 2.88 -0.95 0.89
H -1.92 1.02 4.49
C 0.93 1.06 2.55
C -1.11 0.27 1.34
H -2.77 0.23 2.45
C -2.35 -0.45 -4.72
C 1.15 0.16 0.18
Cl -1.11 -3.83 -3.77
C 0.86 -2.19 -0.72
C 0.19 1.65 -2.90
H 1.49 -2.55 0.09
H -1.51 -0.51 0.69
C 0.14 0.98 3.85
C -1.63 -0.85 -3.84
C 2.66 -0.04 0.34
C 0.34 -3.11 -1.62
H -0.21 2.66 -2.91
O -0.60 0.91 -1.97
C 0.40 0.07 1.52
H -2.99 -0.10 -5.50
H 3.10 0.79 0.89
H 0.53 -0.95 1.91
C -0.24 -0.42 -1.87
H 0.29 -0.00 4.31
H 0.12 1.21 -3.89
C -0.78 -1.32 -2.80
O -1.39 1.55 0.75
H 0.98 1.17 -0.21
H -1.22 1.49 -0.20
H 3.14 -0.10 -0.63
C -0.47 -2.68 -2.65
H 0.49 1.73 4.56
H 0.56 -4.17 -1.52
H 1.24 1.66 -2.58
H 1.99 0.87 2.75

Structure: C#Cc1c(Cl)ccc([C@H](C)[C@H]2CCCN[C@H]2O)c1OC

40
C17H19BrClNS
C -0.38 -1.38 2.20
H -2.46 0.01 0.76
S 0.14 -2.82 3.20
H 1.36 3.79 2.58
N 0.04 2.53 -3.66
C 2.16 -0.37 -1.39
C -0.91 -4.01 2.29
H -2.25 -3.76 0.60
C -1.64 -1.85 1.45
Br 2.19 -0.22 2.38
H -1.20 0.17 -1.34
C 0.85 1.80 -1.50
C -1.36 -3.29 1.03
H 0.75 0.65 -3.31
H 1.18 -1.77 0.76
C 0.73 -0.92 1.27
C 0.25 0.12 0.26
H -2.45 -1.89 2.18
C 1.13 3.59 1.56
C -0.87 -0.52 -0.57
C 0.88 3.37 0.40
H 1.52 -0.99 -2.00
C 0.06 4.05 -1.82
H -2.83 -1.36 -0.27
H -0.63 -0.57 2.88
H -0.57 -3.33 0.27
H 2.09 1.18 0.07
C -0.21 3.73 -3.14
Cl -0.28 5.63 -1.24
H -0.62 4.49 -3.80
H 2.90 0.10 -2.04
H -1.76 -4.28 2.91
C 0.55 1.61 -2.85
C 0.59 3.08 -0.96
H -0.18 0.96 0.82
H -0.48 -1.41 -1.09
C 1.39 0.70 -0.62
C -2.04 -0.90 0.32
H 2.70 -1.01 -0.69
H -0.32 -4.90 2.08

Structure: C#Cc1c(Cl)cncc1[C@H](C)[C@H]1CC[C@H]2CCS[C@H]2[C@@H]1Br

40
C17H19BrClNS
S -0.26 2.32 -2.64
N 0.05 -4.57 -0.30
H -1.14 4.51 -2.12
C -0.24 3.98 -1.84
Br -0.67 -1.03 -2.47
H -0.60 4.60 0.21
Cl 3.63 -3.81 -1.78
H 0.63 1.20 -0.73
H -1.98 -1.28 0.30
C 2.12 -3.59 -0.98
H 1.50 -5.61 -1.35
H -0.06 -0.31 2.96
C -1.28 -0.44 0.35
H -2.01 0.21 2.28
H -0.06 1.72 1.70
C 0.52 -2.25 0.21
C 3.39 -0.29 -0.60
H 0.99 -1.70 2.70
C -0.27 -3.39 0.24
C -1.07 1.91 1.32
H 0.84 3.59 0.00
H -0.76 -1.91 2.67
C -1.88 0.62 1.28
H 0.85 -0.23 0.70
H -2.02 2.66 -0.44
C 1.23 -4.66 -0.91
H 0.62 4.53 -2.20
H -1.24 -3.36 0.73
H -1.53 2.63 1.99
C -0.19 3.74 -0.33
C 0.08 -0.98 0.88
H -2.24 0.46 -1.35
C 0.05 -1.23 2.40
C 2.66 -1.24 -0.51
C 1.78 -2.36 -0.41
H -2.89 0.86 0.92
C -0.99 2.47 -0.09
C -0.38 1.45 -1.05
C -1.23 0.20 -1.05
H 4.05 0.54 -0.69

Structure: C#Cc1c(Cl)cncc1[C@H](C)[C@H]1CC[C@H]2CCS[C@@H]2[C@H]1Br

40
C17H19BrClNS
H -2.27 3.61 -2.86
C -0.10 0.94 -0.10
S -0.07 2.86 -2.21
Cl 5.20 -0.71 1.30
C -0.22 -2.43 1.91
C -1.56 2.89 -3.28
H -1.73 -1.12 -2.24
H -1.61 0.84 -3.96
H 4.58 0.89 3.52
H -3.34 -0.66 -1.71
H 0.41 -2.99 1.22
H -2.51 1.62 -1.16
H 0.95 1.13 0.08
C 2.54 -1.67 0.32
C -2.15 1.48 -3.25
C -1.92 -0.83 -0.10
H -2.11 -1.88 0.07
C 1.38 0.40 3.20
H -0.80 -0.41 2.33
H 0.17 -1.11 -0.45
C 2.49 -0.82 1.47
Br -1.01 2.19 1.12
C 2.63 -2.37 -0.65
H -3.20 1.49 -3.54
C 3.65 0.51 3.11
H 0.09 -2.67 2.92
C -1.94 0.98 -1.84
H 0.12 0.48 -2.12
C -0.46 1.21 -1.55
C 1.28 -0.44 2.10
H 0.47 0.72 3.70
C -2.28 -0.47 -1.55
C -0.45 -0.52 0.23
H -1.25 -2.76 1.79
H -1.27 3.22 -4.27
H 2.71 -3.00 -1.51
C -0.09 -0.92 1.67
N 2.52 0.87 3.71
C 3.68 -0.31 2.00
H -2.56 -0.27 0.58

Structure: C#Cc1c(Cl)cncc1[C@H](C)[C@H]1CC[C@@H]2CCS[C@H]2[C@H]1Br

31
C15H12BrFN2
C 0.56 3.28 1.49
C -0.99 -2.10 -1.06
C 1.04 2.30 -1.59
C -1.11 -1.67 -3.44
C -0.16 -0.01 -1.83
H 0.93 -0.27 2.45
C -0.25 -3.18 2.29
H -0.55 -3.97 2.96
C -1.04 -2.79 1.29
H 1.02 3.66 2.40
H -0.32 0.94 2.15
F -1.53 -3.30 -1.27
N 0.64 1.91 -2.81
H 0.72 -2.74 2.45
C -0.17 -0.52 0.58
H 2.41 2.65 0.60
H -0.76 -0.69 2.62
H -1.69 -2.35 -5.53
H -1.98 -3.31 1.13
H 0.44 4.11 0.80
C -0.07 -0.10 2.03
H 1.68 1.42 1.58
Br 1.94 3.97 -1.66
H -0.42 2.90 1.73
C -1.42 -2.04 -4.54
N 0.05 0.75 -2.93
C 1.46 2.20 0.86
C 0.18 0.37 -0.51
C -0.70 -1.76 0.29
C 0.87 1.61 -0.40
C -0.77 -1.27 -2.12

Structure: C#Cc1c(F)c(C=C)c(C)c2c(CC)c(Br)nnc12